Proton affinities, calculated (gas phase, 298.15 K, ±0.03 eV)

**O=C(Nc1ccc2c(c1)OCCC2)c1nccc2ncncc12**

ion formed: atom; proton affinity (eV)
O=C(Nc1ccc2c(c1)OCCC2)c1nccc2nc[nH+]cc12: N; 9.569
O=C(Nc1ccc2c(c1)OCCC2)c1[nH+]ccc2ncncc12: N; 9.410
O=C(Nc1ccc2c(c1)OCCC2)c1nccc2[nH+]cncc12: N; 9.381
[OH+]=C(Nc1ccc2c(c1)OCCC2)c1nccc2ncncc12: O; 9.356
O=C(Nc1ccc2c(c1)[OH+]CCC2)c1nccc2ncncc12: O; 8.448

**O=C(Nc1ccc2c(c1)ncn2B(O)O)C1(Br)CC1**

O=C(Nc1ccc2c(c1)[nH+]cn2B(O)O)C1(Br)CC1: N; 10.222
OB(O)n1cnc2cc(NC(=[OH+])C3(Br)CC3)ccc21: O; 9.313
O=C(Nc1ccc2c(c1)ncn2B(O)[OH2+])C1(Br)CC1: O; 7.451

**O=C(Nc1ccc2ccccc2c1)c1cc2cnnnc2cn1**

O=C(Nc1ccc2ccccc2c1)c1cc2cn[nH+]nc2cn1: N; 9.231
O=C(Nc1ccc2ccccc2c1)c1cc2c[nH+]nnc2cn1: N; 9.091
O=C(Nc1ccc2ccccc2c1)c1cc2cnnnc2c[nH+]1: N; 9.084
[OH+]=C(Nc1ccc2ccccc2c1)c1cc2cnnnc2cn1: O; 9.068
O=C(Nc1ccc2ccccc2c1)c1cc2cnn[nH+]c2cn1: N; 8.830

**O=C(Nc1ccc2ccccc2n1)c1scnc1F**

O=C(Nc1ccc2ccccc2[nH+]1)c1scnc1F: N; 10.143
O=C(Nc1ccc2ccccc2n1)c1sc[nH+]c1F: N; 8.917